# Computed acidities (gas phase, 298.15 K, machine-learned potential, ±0.6 kcal/mol)

## Cc1cccc2c1N(C(C)c1ncn[nH]1)CN2

ion formed: atom | deprotonation enthalpy (kcal/mol)
- Cc1cccc2c1N(C(C)c1ncn[n-]1)CN2: N | 337.6
- Cc1cccc2c1N(C(C)c1ncn[nH]1)C[N-]2: N | 346.0

## Cc1ccccc1Cc1ncnn1C(=O)NC1CCCOC1

- Cc1ccccc1Cc1ncnn1C(=O)[N-]C1CCCOC1: N | 341.5

## Cc1ccccc1NN

- Cc1ccccc1[N-]N: N | 362.0
- Cc1ccccc1N[NH-]: N | 380.7

## Cc1ccccc1Nc1ccccc1S

- Cc1ccccc1Nc1ccccc1[S-]: S | 330.0
- Cc1ccccc1[N-]c1ccccc1S: N | 344.0

## Cc1ccccc1S(=O)(=O)Nc1ccccc1

- Cc1ccccc1S(=O)(=O)[N-]c1ccccc1: N | 331.8